Enthalpies of homolysis of CC(C)c1c[nH]c(Cc2ccccc2)n1, calculated (isolated molecules, 298.15 K, from a machine-learned potential, ±3 kJ/mol):

bond: radicals formed | enthalpy of homolysis (kJ/mol)
C-C: methyl radical, [CH3] + C[CH]c1c[nH]c(Cc2ccccc2)n1 | 327
C-H: CC(C)c1c[nH]c([CH]c2ccccc2)n1 + hydrogen atom, [H] | 344
C-H: C[C](C)c1c[nH]c(Cc2ccccc2)n1 + hydrogen atom, [H] | 362
C-C: [CH2]c1nc(C(C)C)c[nH]1 + phenyl radical, [c]1ccccc1 | 381
N-H: CC(C)C1=C[N]C(Cc2ccccc2)=N1 + hydrogen atom, [H] | 386
C-C: CC(C)c1c[nH][c]n1 + benzyl radical, [CH2]c1ccccc1 | 408
C-H: [CH2]C(C)c1c[nH]c(Cc2ccccc2)n1 + hydrogen atom, [H] | 430
C-C: isopropyl radical, C[CH]C + [c]1c[nH]c(Cc2ccccc2)n1 | 449
C-H: CC(C)c1c[nH]c(Cc2c[c]ccc2)n1 + hydrogen atom, [H] | 471
C-H: CC(C)c1c[nH]c(Cc2[c]cccc2)n1 + hydrogen atom, [H] | 472
C-H: CC(C)c1c[nH]c(Cc2cc[c]cc2)n1 + hydrogen atom, [H] | 473
C-H: CC(C)c1[c][nH]c(Cc2ccccc2)n1 + hydrogen atom, [H] | 502